Proton affinities, computed (gas phase, 298.15 K, machine-learned potential, ±2 kJ/mol)

ONc1ccccc1:

| ion formed | atom | proton affinity (kJ/mol) |
| --- | --- | --- |
| O[NH2+]c1ccccc1 | N | 868 |

C#CCOC(=O)C(N)C(N)=O:

| ion formed | atom | proton affinity (kJ/mol) |
| --- | --- | --- |
| C#CCOC(=O)C([NH3+])C(N)=O | N | 930 |
| C#CCOC(=O)C(N)C(N)=[OH+] | O | 911 |

N#CCCC(N)(O)F:

| ion formed | atom | proton affinity (kJ/mol) |
| --- | --- | --- |
| N#CCCC([NH3+])(O)F | N | 864 |
| [NH+]#CCCC(N)(O)F | N | 811 |

C=CCC(=NO)[N+](=O)[O-]:

| ion formed | atom | proton affinity (kJ/mol) |
| --- | --- | --- |
| C=CCC(=[NH+]O)[N+](=O)[O-] | N | 805 |

CC(=O)Nc1cc(N(C)C)[nH]n1:

| ion formed | atom | proton affinity (kJ/mol) |
| --- | --- | --- |
| CC(=O)Nc1cc(N(C)C)[nH][nH+]1 | N | 984 |
| CC(=[OH+])Nc1cc(N(C)C)[nH]n1 | O | 958 |
| CC(=O)Nc1cc([NH+](C)C)[nH]n1 | N | 897 |

CC(c1nnsn1)c1nnns1:

| ion formed | atom | proton affinity (kJ/mol) |
| --- | --- | --- |
| CC(c1nnsn1)c1[nH+]nns1 | N | 867 |
| CC(c1nnsn1)c1n[nH+]ns1 | N | 864 |
| CC(c1nsn[nH+]1)c1nnns1 | N | 858 |
| CC(c1nnsn1)c1nn[nH+]s1 | N | 843 |
| CC(c1nns[nH+]1)c1nnns1 | N | 825 |
| CC(c1n[nH+]sn1)c1nnns1 | N | 795 |

CC(=O)OCC(S)C(=O)NCS:

| ion formed | atom | proton affinity (kJ/mol) |
| --- | --- | --- |
| CC(=O)OCC(S)C(=[OH+])NCS | O | 895 |
| CC(=O)OCC(S)C(=O)NC[SH2+] | S | 827 |
| CC(=O)OCC([SH2+])C(=O)NCS | S | 788 |

c1ccc(OCC2CC2)cc1:

| ion formed | atom | proton affinity (kJ/mol) |
| --- | --- | --- |
| c1ccc([OH+]CC2CC2)cc1 | O | 820 |

Oc1cnc(S)cn1:

| ion formed | atom | proton affinity (kJ/mol) |
| --- | --- | --- |
| Oc1c[nH+]c(S)cn1 | N | 877 |
| Oc1cnc(S)c[nH+]1 | N | 865 |
| Oc1cnc([SH2+])cn1 | S | 771 |
| [OH2+]c1cnc(S)cn1 | O | 708 |

CC(=O)ON1CCC(C#N)CC1:

| ion formed | atom | proton affinity (kJ/mol) |
| --- | --- | --- |
| CC(=O)O[NH+]1CCC(C#N)CC1 | N | 914 |
| CC(=[OH+])ON1CCC(C#N)CC1 | O | 866 |
| CC(=O)ON1CCC(C#[NH+])CC1 | N | 800 |

[SiH3]c1cc(S)on1:

| ion formed | atom | proton affinity (kJ/mol) |
| --- | --- | --- |
| [SiH3]c1cc(S)o[nH+]1 | N | 877 |
| [SiH3]c1cc([SH2+])on1 | S | 729 |